Isomers (computed, gas phase, 298.15 K):

**C6H6N6O6S2 (±0.3 kcal/mol)**

| isomer | relative enthalpy (kcal/mol) |
| --- | --- |
| CSc1c([N+](=O)[O-])nnnc1S(=O)(=O)NC(=O)/C=N/O | 0.0 |
| CSc1c([N+](=O)[O-])nnnc1S(=O)(=O)NC(=O)/C=N\O | 3.0 |

**C8H13N5O4S3 (±0.3 kcal/mol)**

| isomer | relative enthalpy (kcal/mol) |
| --- | --- |
| CN(C)[C@@]1(C)CSS[C@H]1NS(=O)(=O)C(=O)c1nnon1 | 0.0 |
| CN(C)[C@@]1(C)CSS[C@@H]1NS(=O)(=O)C(=O)c1nnon1 | 3.2 |

**C11H18N6O5S (±1 kcal/mol)**

| isomer | relative enthalpy (kcal/mol) |
| --- | --- |
| CS[C@@]1(OC(=O)c2nnn[nH]2)CC[C@](O)(C(=O)O)C[C@H](NN)C1 | 0.0 |
| CN1[C@@H](CO)C[C@@H](S(N)(=O)=O)C[C@]1(Cc1nccnn1)[N+](=O)[O-] | 52.7 |
| CN(c1nnns1)[C@@]12OCNC[C@@H]1CO[C@@H](CCO)[C@H]2[N+](=O)[O-] | 75.5 |